Bonds broken and formed (computed, isolated molecules, 298.15 K, bond dissociation enthalpies in kcal/mol, machine-learned potential, ±0.5 kcal/mol)

O=[N+]([O-])c1ncccc1CO + water, O -> O=[N+]([O-])c1ncccc1C(O)O + hydrogen, [H][H]; broken C-H in O=[N+]([O-])c1ncccc1CO 83.9, O-H in water, O 118.6; formed C-O in O=[N+]([O-])c1ncccc1C(O)O 85.2, H-H in hydrogen, [H][H] 104.1; ΔH 202.5 - 189.3 = 13.2 kcal/mol